Calculated tautomers (gas phase, 298.15 K, from a machine-learned potential, ±1.9 kJ/mol):

tautomer A	tautomer B	ΔH (A to B) (kJ/mol)	ΔG (A to B) (kJ/mol)	B at equilibrium (%)
N=C(O)CCCCC(=N)O	NC(=O)CCCCC(N)=O	-108.7	-110.8	>99
N=C(O)CCCCC(N)=O	NC(=O)CCCCC(N)=O	-58.0	-55.2	>99
NC(O)=CCCC=C(N)O	NC(=O)CCCCC(N)=O	-203.7	-202.6	>99
N=C(O)CCCC=C(N)O	NC(=O)CCCCC(N)=O	-147.5	-149.6	>99
NC(O)=CCCCC1CC1	NC(=O)CCCCC1CC1	-98.6	-103.7	>99
N=C(O)CCCCC1CC1	NC(=O)CCCCC1CC1	-49.7	-55.3	>99
NC(O)=CCCCC=O	NC(=O)CCCCC=O	-89.1	-90.1	>99
N=C(O)CCCC=CO	NC(=O)CCCCC=O	-78.0	-80.8	>99
N=C(O)CCCCC=O	NC(=O)CCCCC=O	-55.6	-51.5	>99
NC(=O)CCCC=CO	NC(=O)CCCCC=O	-33.6	-33.1	>99
NC(O)=CCCCCc1ccccc1	NC(=O)CCCCCc1ccccc1	-102.5	-101.9	>99
N=C(O)CCCCCc1ccccc1	NC(=O)CCCCCc1ccccc1	-53.6	-49.7	>99
NC(O)=CCCCOP(=O)(O)O	NC(=O)CCCCOP(=O)(O)O	-98.0	-98.9	>99
N=C(O)CCCCOP(=O)(O)O	NC(=O)CCCCOP(=O)(O)O	-60.8	-64.1	>99
N=C(O)CCCCOS(=O)(=O)O	NC(=O)CCCCOS(=O)(=O)O	-52.6	-51.7	>99
NC(O)=CCCCOS(=O)(=O)O	NC(=O)CCCCOS(=O)(=O)O	-101.6	-98.5	>99